Vibrations of O=N[C@@H](CCC(=O)O)Oc1ccccc1, C10H11NO4 (computed, isolated molecules, harmonic):

Frequencies (harmonic, cm-1): 23, 39, 50, 51, 96, 122, 142, 196, 217, 277, 307, 348, 410, 420, 431, 513, 515, 529, 604, 621, 632, 658, 701, 763, 773, 778, 824, 832, 855, 902, 917, 978, 991, 998, 1015, 1021, 1048, 1104, 1117, 1156, 1171, 1172, 1198, 1230, 1239, 1273, 1308, 1326, 1331, 1360, 1380, 1405, 1433, 1468, 1478, 1493, 1533, 1608, 1641, 1652, 1814, 3058, 3067, 3070, 3111, 3127, 3186, 3193, 3205, 3211, 3216, 3770
Zero-point energy: 126.8 kcal/mol
Entropy at 298.15 K (vibrations below 60 cm^-1 counted as 60): 497.7 J/(mol K)
Rotational constants (GHz): 0.881, 0.373, 0.310